**Calculated conformers (gas phase, atoms numbered as in the SMILES, hydrogens last, machine-learned potential, ±0.1 kcal/mol)**

CC[C@](N)(C#N)CCl

conformer: shape, energy above the lowest (kcal/mol)
1: C1-C2-C3-N4 61°; C2-C3-N4-H14 176°; C2-C3-C7-Cl8 -180°, 0.00
2: C1-C2-C3-N4 179°; C2-C3-N4-H14 -62°; C2-C3-C7-Cl8 -178°, 0.43
3: C1-C2-C3-N4 -62°; C2-C3-N4-H14 178°; C2-C3-C7-Cl8 177°, 1.16
4: C1-C2-C3-N4 -179°; C2-C3-N4-H14 66°; C2-C3-C7-Cl8 -61°, 1.24
5: C1-C2-C3-N4 60°; C2-C3-N4-H14 59°; C2-C3-C7-Cl8 -177°, 1.98

CC[C@](N)(C#N)CP(C)C

1: C1-C2-C3-N4 60°; C2-C3-N4-H16 175°; C2-C3-C7-P8 179°; C3-C7-P8-C9 163°, 0.00
2: C1-C2-C3-N4 178°; C2-C3-N4-H16 179°; C2-C3-C7-P8 -179°; C3-C7-P8-C9 163°, 0.34
3: C1-C2-C3-N4 61°; C2-C3-N4-H16 -64°; C2-C3-C7-P8 62°; C3-C7-P8-C9 93°, 1.22
4: C1-C2-C3-N4 61°; C2-C3-N4-H16 -58°; C2-C3-C7-P8 -172°; C3-C7-P8-C9 104°, 1.73

CC[C@](N)(C#N)Cc1ccc(Cl)cc1

1: C1-C2-C3-N4 61°; C2-C3-N4-H20 -63°; C2-C3-C7-C8 -177°; C3-C7-C8-C9 93°, 0.00
2: C1-C2-C3-N4 180°; C2-C3-N4-H20 -58°; C2-C3-C7-C8 -173°; C3-C7-C8-C9 -84°, 0.29
3: C1-C2-C3-N4 -61°; C2-C3-N4-H20 -60°; C2-C3-C7-C8 180°; C3-C7-C8-C9 -85°, 1.11
4: C1-C2-C3-N4 -56°; C2-C3-N4-H20 -60°; C2-C3-C7-C8 58°; C3-C7-C8-C9 80°, 1.96
5: C1-C2-C3-N4 63°; C2-C3-N4-H20 -56°; C2-C3-C7-C8 -52°; C3-C7-C8-C9 104°, 2.18

CC[C@](N)(C#N)Cc1ccccc1

1: C1-C2-C3-N4 61°; C2-C3-N4-H19 178°; C2-C3-C7-C8 -177°; C3-C7-C8-C9 -85°, 0.00
2: C1-C2-C3-N4 180°; C2-C3-N4-H19 -61°; C2-C3-C7-C8 -174°; C3-C7-C8-C9 95°, 0.30
3: C1-C2-C3-N4 59°; C2-C3-N4-H19 -64°; C2-C3-C7-C8 57°; C3-C7-C8-C9 -98°, 1.08
4: C1-C2-C3-N4 -61°; C2-C3-N4-H19 -62°; C2-C3-C7-C8 -180°; C3-C7-C8-C9 -85°, 1.10
5: C1-C2-C3-N4 -56°; C2-C3-N4-H19 -177°; C2-C3-C7-C8 58°; C3-C7-C8-C9 -99°, 2.00

CC[C@](N)(C#N)Cc1ccncc1

1: C1-C2-C3-N4 61°; C2-C3-N4-H19 -62°; C2-C3-C7-C8 -176°; C3-C7-C8-C9 93°, 0.00
2: C1-C2-C3-N4 180°; C2-C3-N4-H19 -59°; C2-C3-C7-C8 -174°; C3-C7-C8-C9 95°, 0.26
3: C1-C2-C3-N4 58°; C2-C3-N4-H19 -64°; C2-C3-C7-C8 57°; C3-C7-C8-C9 -98°, 0.99
4: C1-C2-C3-N4 -60°; C2-C3-N4-H19 -60°; C2-C3-C7-C8 -180°; C3-C7-C8-C9 -85°, 1.09
5: C1-C2-C3-N4 -57°; C2-C3-N4-H19 -59°; C2-C3-C7-C8 57°; C3-C7-C8-C9 -101°, 1.87

CC[C@](N)(C#N)NC(C)=O

1: C1-C2-C3-N4 180°; C2-C3-N4-H16 65°; C2-C3-N7-C8 -67°; C3-N7-C8-C9 -180°; hydrogen bond N4-H···O10 2.27 Å, 0.00
2: C1-C2-C3-N4 60°; C2-C3-N4-H16 179°; C2-C3-N7-C8 -177°; C3-N7-C8-C9 177°; hydrogen bond N4-H···O10 2.19 Å, 0.05
3: C1-C2-C3-N4 178°; C2-C3-N4-H16 -61°; C2-C3-N7-C8 -177°; C3-N7-C8-C9 175°; hydrogen bond N4-H···O10 2.22 Å, 0.25
4: C1-C2-C3-N4 -59°; C2-C3-N4-H16 63°; C2-C3-N7-C8 178°; C3-N7-C8-C9 -172°; hydrogen bond N4-H···O10 2.22 Å, 1.13
5: C1-C2-C3-N4 66°; C2-C3-N4-H16 -47°; C2-C3-N7-C8 65°; C3-N7-C8-C9 -175°, 1.38